Bond dissociation enthalpy by substituent, computed (gas phase, 298.15 K, ±2 kJ/mol)

substituent,molecule,product,bond dissociation enthalpy (kJ/mol)
dimethylphosphino,COC(CNC(C)=O)(OC)P(C)C,COC([CH]NC(C)=O)(OC)P(C)C + [H],376
isopropyl,COC(CNC(C)=O)(OC)C(C)C,COC([CH]NC(C)=O)(OC)C(C)C + [H],378
isopropenyl,C=C(C)C(CNC(C)=O)(OC)OC,C=C(C)C([CH]NC(C)=O)(OC)OC + [H],384
4-pyridyl,COC(CNC(C)=O)(OC)c1ccncc1,COC([CH]NC(C)=O)(OC)c1ccncc1 + [H],388
H,COC(CNC(C)=O)OC,COC([CH]NC(C)=O)OC + [H],389
mercapto,COC(S)(CNC(C)=O)OC,COC(S)([CH]NC(C)=O)OC + [H],393
benzyl,COC(CNC(C)=O)(Cc1ccccc1)OC,COC([CH]NC(C)=O)(Cc1ccccc1)OC + [H],395
fluoro,COC(F)(CNC(C)=O)OC,COC(F)([CH]NC(C)=O)OC + [H],401